# Conformers of C[C@@H]1C[C@H](C(F)F)CS[C@H]1OC(F)(F)F, computed (gas phase, atoms numbered as in the SMILES, hydrogens last, from a machine-learned potential, ±0.4 kJ/mol)

conformer,shape,relative energy (kJ/mol)
1,C3-C4-C5-F6 178°; S9-C10-O11-C12 -105°; C10-O11-C12-F13 178°; C1 on C2 equatorial; C5 on C4 equatorial; O11 on C10 equatorial,0.00
2,C3-C4-C5-F6 173°; S9-C10-O11-C12 -93°; C10-O11-C12-F13 174°,3.05
3,C3-C4-C5-F6 -70°; S9-C10-O11-C12 -93°; C10-O11-C12-F13 -66°,10.24
4,C3-C4-C5-F6 -61°; S9-C10-O11-C12 -129°; C10-O11-C12-F13 -178°,11.60
5,C3-C4-C5-F6 174°; S9-C10-O11-C12 81°; C10-O11-C12-F13 -160°,15.32